Bond lengths and angles (computed, gas phase, atoms numbered as in the SMILES, hydrogens last)

**CCc1nc(S(C)(=O)=O)c[nH]1**

bond,length (Å)
C1-C2,1.522
C2-C3,1.492
C3:N4,1.312
N4:C5,1.375
C5-S6,1.744
S6-C7,1.763
S6=O8,1.430
S6=O9,1.435
C5:C10,1.364
C10:N11,1.370
N11:C3,1.368

angle,value (degrees)
C1-C2-C3,112.1
C2-C3-N4,126.1
C2-C3-N11,122.9
N4-C3-N11,111.0
C3-N4-C5,105.0
N4-C5-S6,122.8
N4-C5-C10,111.6
S6-C5-C10,125.6
C5-S6-C7,102.7
C5-S6-O8,109.4
C5-S6-O9,106.3
C7-S6-O8,107.6
C7-S6-O9,109.2
O8-S6-O9,120.2

**CCS[C@@H](Cl)OC(=O)c1nnc(NO)nc1Oc1nnsn1**

bond,length (Å)
C1-C2,1.518
C2-S3,1.812
S3-C4,1.784
C4-Cl5,1.797
C4-O6,1.408
O6-C7,1.352
C7=O8,1.199
C7-C9,1.488
C9:N10,1.324
N10:N11,1.320
N11:C12,1.340
C12-N13,1.347
N13-O14,1.396
C12:N15,1.344
N15:C16,1.301
C16-O17,1.344
O17-C18,1.359
C18:N19,1.363
N19:N20,1.292
N20:S21,1.659
S21:N22,1.617
C16:C9,1.420
N22:C18,1.306

angle,value (degrees)
C1-C2-S3,115.5
C2-S3-C4,102.3
S3-C4-Cl5,115.0
S3-C4-O6,109.6
Cl5-C4-O6,108.2
C4-O6-C7,115.6
O6-C7-O8,124.6
O6-C7-C9,110.6
O8-C7-C9,124.8
C7-C9-N10,117.9
C7-C9-C16,123.0
N10-C9-C16,119.1
C9-N10-N11,120.5
N10-N11-C12,117.4

**CC(=O)Oc1ccc2ccc(C(N)=O)cc2n1**

bond,length (Å)
C1-C2,1.496
C2=O3,1.198
C2-O4,1.365
O4-C5,1.387
C5:C6,1.414
C6:C7,1.364
C7:C8,1.417
C8:C9,1.415
C9:C10,1.369
C10:C11,1.415
C11-C12,1.498
C12-N13,1.363
C12=O14,1.216
C11:C15,1.375
C15:C16,1.412
C16:N17,1.367
N17:C5,1.294
C16:C8,1.413

angle,value (degrees)
C1-C2-O3,126.6
C1-C2-O4,110.2
O3-C2-O4,123.3
C2-O4-C5,116.6
O4-C5-C6,118.7
O4-C5-N17,115.4
C6-C5-N17,125.8
C5-C6-C7,117.6
C6-C7-C8,119.4
C7-C8-C9,123.2
C7-C8-C16,117.6
C9-C8-C16,119.2
C8-C9-C10,120.5
C9-C10-C11,120.3

**CS(=O)(=O)CC(=N)OCC(F)F**

bond,length (Å)
C1-S2,1.763
S2=O3,1.431
S2=O4,1.434
S2-C5,1.786
C5-C6,1.503
C6=N7,1.263
C6-O8,1.351
O8-C9,1.423
C9-C10,1.513
C10-F11,1.360
C10-F12,1.356

angle,value (degrees)
C1-S2-O3,108.8
C1-S2-O4,108.6
C1-S2-C5,103.6
O3-S2-O4,120.2
O3-S2-C5,106.9
O4-S2-C5,107.4
S2-C5-C6,112.2
C5-C6-N7,128.0
C5-C6-O8,110.0
N7-C6-O8,121.9
C6-O8-C9,116.2
O8-C9-C10,112.1
C9-C10-F11,109.6
C9-C10-F12,107.4

**C#CCOC(=N)CCC(=O)O**

bond,length (Å)
C1#C2,1.204
C2-C3,1.457
C3-O4,1.430
O4-C5,1.352
C5=N6,1.267
C5-C7,1.504
C7-C8,1.525
C8-C9,1.505
C9=O10,1.204
C9-O11,1.346

angle,value (degrees)
C1-C2-C3,178.5
C2-C3-O4,108.0
C3-O4-C5,114.5
O4-C5-N6,121.1
O4-C5-C7,110.2
N6-C5-C7,128.7
C5-C7-C8,111.2
C7-C8-C9,112.1
C8-C9-O10,125.6
C8-C9-O11,111.7
O10-C9-O11,122.7

**COOC(=O)CBr**

bond,length (Å)
C1-O2,1.421
O2-O3,1.438
O3-C4,1.361
C4=O5,1.193
C4-C6,1.506
C6-Br7,1.938

angle,value (degrees)
C1-O2-O3,106.3
O2-O3-C4,110.8
O3-C4-O5,126.0
O3-C4-C6,108.1
O5-C4-C6,125.9
C4-C6-Br7,108.4